Bonds broken and formed, computed (gas phase, 298.15 K, bond dissociation enthalpies in kJ/mol, ±2 kJ/mol):

CCC(=O)OCO + O → CCO + O=COCO
Broken: C-C in CCC(=O)OCO 396, O-H in O 496
Formed: C-O in CCO 393, C-H in O=COCO 417
ΔH = 892 - 810 = 82 kJ/mol

CCC(=O)OCS + O → O=C(O)OCS + CC
Broken: C-C in CCC(=O)OCS 395, O-H in O 496
Formed: C-O in O=C(O)OCS 470, C-H in CC 423
ΔH = 891 - 893 = -2 kJ/mol

CCC(=O)OCSC + Br → CCBr + CSCOC=O
Broken: C-C in CCC(=O)OCSC 391, Br-H in Br 365
Formed: C-Br in CCBr 296, C-H in CSCOC=O 411
ΔH = 756 - 707 = 49 kJ/mol

CCC(=O)OC[N+](=O)[O-] + ClCl → Cl + O=C(CCCl)OC[N+](=O)[O-]
Broken: H-C in CCC(=O)OC[N+](=O)[O-] 427, Cl-Cl in ClCl 242
Formed: H-Cl in Cl 431, C-Cl in O=C(CCCl)OC[N+](=O)[O-] 351
ΔH = 669 - 782 = -113 kJ/mol

CCCC(=O)OCCO + OO → CCCC(=O)OO + OCCO
Broken: O-C in CCCC(=O)OCCO 378, O-O in OO 210
Formed: O-O in CCCC(=O)OO 193, C-O in OCCO 400
ΔH = 588 - 593 = -5 kJ/mol

CCCC(=O)OCN + OO → NCO + CCCC(=O)OO
Broken: C-O in CCCC(=O)OCN 364, O-O in OO 210
Formed: C-O in NCO 387, O-O in CCCC(=O)OO 193
ΔH = 574 - 580 = -6 kJ/mol